**Conformers of C=CO[C@@H]([SiH3])/C=C\[Si](C)(C)C, computed (gas phase, atoms numbered as in the SMILES, hydrogens last, ±0.4 kJ/mol)**

conformer: shape | relative energy (kJ/mol)
1: C1-C2-O3-C4 2°; C2-O3-C4-Si5 169°; O3-C4-C6-C7 149°; C6-C7-Si8-C9 174° | 0.0
2: C1-C2-O3-C4 9°; C2-O3-C4-Si5 153°; O3-C4-C6-C7 -26°; C6-C7-Si8-C9 -43° | 3.4
3: C1-C2-O3-C4 -2°; C2-O3-C4-Si5 85°; O3-C4-C6-C7 135°; C6-C7-Si8-C9 179° | 4.0
4: C1-C2-O3-C4 -1°; C2-O3-C4-Si5 83°; O3-C4-C6-C7 -16°; C6-C7-Si8-C9 73° | 4.3
5: C1-C2-O3-C4 180°; C2-O3-C4-Si5 172°; O3-C4-C6-C7 137°; C6-C7-Si8-C9 60° | 4.5